Bond lengths and angles (calculated, gas phase, atoms numbered as in the SMILES, hydrogens last)

**C=Cc1cccc(/C=C\Br)c1**

| bond | length (Å) |
| --- | --- |
| C1=C2 | 1.336 |
| C2-C3 | 1.469 |
| C3:C4 | 1.396 |
| C4:C5 | 1.390 |
| C5:C6 | 1.386 |
| C6:C7 | 1.401 |
| C7-C8 | 1.467 |
| C8=C9 | 1.335 |
| C9-Br10 | 1.883 |
| C7:C11 | 1.394 |
| C11:C3 | 1.397 |

| angle | value (degrees) |
| --- | --- |
| C1-C2-C3 | 126.1 |
| C2-C3-C4 | 119.1 |
| C2-C3-C11 | 122.1 |
| C4-C3-C11 | 118.8 |
| C3-C4-C5 | 120.7 |
| C4-C5-C6 | 120.0 |
| C5-C6-C7 | 120.5 |
| C6-C7-C8 | 117.9 |
| C6-C7-C11 | 118.9 |
| C8-C7-C11 | 123.2 |
| C7-C8-C9 | 130.8 |
| C8-C9-Br10 | 126.7 |
| C7-C11-C3 | 121.2 |

**CC(=O)O[C@H]1C[C@H]1c1ccc(C)cc1**

| bond | length (Å) |
| --- | --- |
| C1-C2 | 1.497 |
| C2=O3 | 1.203 |
| C2-O4 | 1.353 |
| O4-C5 | 1.410 |
| C5-C6 | 1.487 |
| C6-C7 | 1.511 |
| C7-C8 | 1.490 |
| C8:C9 | 1.397 |
| C9:C10 | 1.388 |
| C10:C11 | 1.396 |
| C11-C12 | 1.503 |
| C11:C13 | 1.392 |
| C13:C14 | 1.392 |
| C7-C5 | 1.504 |
| C14:C8 | 1.391 |

| angle | value (degrees) |
| --- | --- |
| C1-C2-O3 | 125.9 |
| C1-C2-O4 | 110.7 |
| O3-C2-O4 | 123.4 |
| C2-O4-C5 | 114.6 |
| O4-C5-C6 | 114.4 |
| O4-C5-C7 | 116.9 |
| C6-C5-C7 | 60.7 |
| C5-C6-C7 | 60.2 |
| C6-C7-C8 | 121.3 |
| C6-C7-C5 | 59.1 |
| C8-C7-C5 | 119.5 |
| C7-C8-C9 | 119.3 |
| C7-C8-C14 | 122.4 |
| C9-C8-C14 | 118.3 |

**CP(C)[C@H]1CCC=C[C@@H]1CCO**

| bond | length (Å) |
| --- | --- |
| C1-P2 | 1.838 |
| P2-C3 | 1.837 |
| P2-C4 | 1.861 |
| C4-C5 | 1.527 |
| C5-C6 | 1.523 |
| C6-C7 | 1.499 |
| C7=C8 | 1.334 |
| C8-C9 | 1.506 |
| C9-C10 | 1.534 |
| C10-C11 | 1.518 |
| C11-O12 | 1.421 |
| C9-C4 | 1.538 |

| angle | value (degrees) |
| --- | --- |
| C1-P2-C3 | 99.4 |
| C1-P2-C4 | 101.9 |
| C3-P2-C4 | 100.6 |
| P2-C4-C5 | 115.4 |
| P2-C4-C9 | 109.8 |
| C5-C4-C9 | 110.7 |
| C4-C5-C6 | 111.0 |
| C5-C6-C7 | 110.6 |
| C6-C7-C8 | 122.8 |
| C7-C8-C9 | 124.7 |
| C8-C9-C10 | 109.3 |
| C8-C9-C4 | 111.5 |
| C10-C9-C4 | 111.6 |
| C9-C10-C11 | 113.4 |

**COc1ccc(CC(=O)/C=C/C(C)C)cc1**

| bond | length (Å) |
| --- | --- |
| C1-O2 | 1.414 |
| O2-C3 | 1.360 |
| C3:C4 | 1.395 |
| C4:C5 | 1.385 |
| C5:C6 | 1.396 |
| C6-C7 | 1.511 |
| C7-C8 | 1.518 |
| C8=O9 | 1.218 |
| C8-C10 | 1.476 |
| C10=C11 | 1.337 |
| C11-C12 | 1.496 |
| C12-C13 | 1.528 |
| C12-C14 | 1.528 |
| C6:C15 | 1.390 |
| C15:C16 | 1.394 |
| C16:C3 | 1.392 |

| angle | value (degrees) |
| --- | --- |
| C1-O2-C3 | 116.9 |
| O2-C3-C4 | 115.8 |
| O2-C3-C16 | 124.5 |
| C4-C3-C16 | 119.7 |
| C3-C4-C5 | 120.0 |
| C4-C5-C6 | 121.3 |
| C5-C6-C7 | 121.3 |
| C5-C6-C15 | 118.1 |
| C7-C6-C15 | 120.6 |
| C6-C7-C8 | 111.2 |
| C7-C8-O9 | 120.3 |
| C7-C8-C10 | 119.8 |
| O9-C8-C10 | 119.9 |
| C8-C10-C11 | 124.7 |

**COc1ccc(CC(=O)/C=C\C(C)C)cc1**

| bond | length (Å) |
| --- | --- |
| C1-O2 | 1.413 |
| O2-C3 | 1.359 |
| C3:C4 | 1.397 |
| C4:C5 | 1.382 |
| C5:C6 | 1.400 |
| C6-C7 | 1.507 |
| C7-C8 | 1.519 |
| C8=O9 | 1.217 |
| C8-C10 | 1.481 |
| C10=C11 | 1.341 |
| C11-C12 | 1.499 |
| C12-C13 | 1.530 |
| C12-C14 | 1.525 |
| C6:C15 | 1.387 |
| C15:C16 | 1.396 |
| C16:C3 | 1.390 |

| angle | value (degrees) |
| --- | --- |
| C1-O2-C3 | 116.8 |
| O2-C3-C4 | 115.7 |
| O2-C3-C16 | 124.5 |
| C4-C3-C16 | 119.7 |
| C3-C4-C5 | 120.1 |
| C4-C5-C6 | 121.1 |
| C5-C6-C7 | 119.9 |
| C5-C6-C15 | 118.1 |
| C7-C6-C15 | 121.9 |
| C6-C7-C8 | 110.5 |
| C7-C8-O9 | 121.1 |
| C7-C8-C10 | 115.5 |
| O9-C8-C10 | 123.4 |
| C8-C10-C11 | 125.3 |

**[N-]=[N+]=CCC(=O)CC(=O)O**

| bond | length (Å) |
| --- | --- |
| N1=N2 | 1.140 |
| N2=C3 | 1.297 |
| C3-C4 | 1.500 |
| C4-C5 | 1.519 |
| C5=O6 | 1.208 |
| C5-C7 | 1.520 |
| C7-C8 | 1.506 |
| C8=O9 | 1.203 |
| C8-O10 | 1.343 |

| angle | value (degrees) |
| --- | --- |
| N1-N2-C3 | 178.4 |
| N2-C3-C4 | 119.7 |
| C3-C4-C5 | 111.4 |
| C4-C5-O6 | 122.0 |
| C4-C5-C7 | 117.4 |
| O6-C5-C7 | 120.5 |
| C5-C7-C8 | 112.1 |
| C7-C8-O9 | 125.9 |
| C7-C8-O10 | 111.1 |
| O9-C8-O10 | 123.0 |